Pair of linked rings of single atoms of C and O, C12O12, calculated

Start (Å):
C (2.98, -0.11, 0.04); C (2.48, 1.47, -0.04); C (1.47, 2.44, 0.03); C (0.11, 2.81, 0.00); C (-1.55, 2.57, 0.01); C (-2.49, 1.44, -0.06); C (-2.81, 0.03, 0.06); C (-2.46, -1.45, -0.00); C (-1.63, -2.61, 0.11); C (0.09, -2.84, 0.02); C (1.39, -2.44, 0.03); C (2.54, -1.47, -0.03); O (6.08, 0.02, -0.08); O (5.46, -0.03, 1.43); O (4.42, 0.12, 2.42); O (2.98, -0.08, 2.99); O (1.52, 0.06, 2.64); O (0.55, -0.05, 1.37); O (0.09, -0.06, 0.07); O (0.56, -0.07, -1.49); O (1.39, -0.13, -2.68); O (3.00, 0.05, -2.77); O (4.50, 0.02, -2.44); O (5.46, -0.08, -1.54)

Relaxed: C12, 2 O3 and 3 O2 (oxygen)
Energy released: 701 kcal/mol, ±2%